Cube of single atoms of S, S19, computed

Start (Å):
S (-0.02, 0.01, -0.00); S (2.06, -0.06, -0.09); S (4.25, -0.04, 0.04); S (4.38, 1.82, -0.01); S (4.49, 3.89, -0.03); S (2.76, 4.39, 0.11); S (0.68, 4.28, -0.00); S (-0.02, 2.95, 0.05); S (0.08, 0.03, 3.29); S (3.13, -0.02, 4.50); S (4.42, 0.64, 4.44); S (4.31, 2.74, 4.36); S (3.89, 4.50, 4.49); S (1.89, 4.34, 4.37); S (-0.04, 4.24, 4.37); S (-0.04, 2.05, 4.36); S (4.43, -0.05, 2.19); S (4.30, 4.43, 2.21); S (0.08, 4.41, 2.20)

Relaxed: S7, S4, 2 S3 and S2
Energy released: 29.4 eV, ±2%

Heated to 2200 K, 1.5 ps at each temperature: S7, 2 S3 and 3 S2


Heart of single atoms of H, H20

Start (Å):
H (0.03, 1.05, -0.01); H (0.45, 1.98, 0.03); H (1.44, 2.47, -0.03); H (2.46, 2.41, -0.05); H (3.23, 1.62, 0.01); H (3.45, 0.85, 0.08); H (3.11, -0.15, -0.10); H (2.53, -0.94, 0.05); H (1.64, -1.76, 0.04); H (0.83, -2.41, -0.07); H (0.07, -3.18, 0.04); H (-0.96, -2.44, 0.13); H (-1.65, -1.69, 0.05); H (-2.37, -0.98, 0.05); H (-2.96, -0.13, -0.03); H (-3.35, 0.87, 0.01); H (-3.09, 1.77, 0.04); H (-2.46, 2.39, -0.13); H (-1.32, 2.38, -0.03); H (-0.57, 2.04, -0.02)

Relaxed: 10 H2 (hydrogen)
Energy released: 323 kcal/mol, ±2%

Relaxed positions (Å):
H 1.45 0.69 0.13
H 1.38 1.42 0.12
H 2.88 4.44 -0.12
H 3.60 4.61 -0.11
H 5.91 2.43 0.20
H 6.08 1.71 0.27
H 4.90 -0.94 -0.24
H 4.45 -1.51 -0.13
H 2.05 -2.86 -0.05
H 1.39 -3.19 -0.04
H -0.85 -5.12 0.29
H -1.56 -4.94 0.20
H -3.05 -2.67 0.06
H -3.50 -2.08 0.07
H -5.39 -0.20 -0.07
H -5.66 0.49 -0.15
H -5.45 3.27 -0.11
H -5.09 3.92 -0.21
H -1.78 3.61 -0.03
H -1.24 3.10 -0.02


Pair of linked rings of single atoms of C, H and S, C10H8S5

Start (Å):
H 2.15 1.14 -0.04
H 1.14 2.16 0.08
S 0.09 2.45 -0.02
C -1.14 2.28 -0.15
C -2.29 1.27 -0.05
S -2.56 0.06 -0.08
C -2.19 -1.19 -0.04
C -1.20 -2.27 -0.04
C 0.01 -2.36 -0.11
C 1.35 -2.05 0.03
S 2.22 -1.28 0.01
S 5.18 0.08 -0.01
H 4.83 0.02 1.33
H 3.92 0.08 2.10
H 2.64 0.07 2.58
C 1.39 -0.09 2.24
S 0.47 0.07 1.18
H 0.09 -0.16 0.10
C 0.52 0.04 -1.24
H 1.28 -0.03 -2.14
C 2.69 -0.00 -2.38
H 3.87 0.01 -2.14
C 4.87 0.04 -1.21

Relaxed: C9H4S4, 2 H2 and CS
Energy released: 5646 kJ/mol, ±2%

Relaxed positions (Å):
H 3.69 3.22 -1.00
H 3.50 2.89 -0.35
S -0.04 1.90 -0.27
C -1.44 1.36 -1.04
C -2.44 0.91 -1.56
S -3.65 0.01 -2.35
C -2.73 -1.42 -2.36
C -1.76 -2.09 -2.06
C -0.53 -2.49 -1.63
C 0.58 -2.49 -1.12
S 2.05 -2.01 -0.46
S 6.27 -0.16 0.94
H 4.09 -0.88 3.75
H 4.19 -0.71 4.46
H 2.85 1.44 2.90
C 2.49 1.33 1.87
S 1.17 0.39 1.98
H -0.24 -0.42 0.24
C 0.61 0.26 0.24
H 1.45 -0.06 -1.71
C 1.72 -0.22 -0.67
H 2.65 0.30 -0.44
C 4.87 -0.70 0.66

Heated to 2200 K, 1.5 ps at each temperature: C8H3S3, CHS, 2 H2 (hydrogen) and CS


Star of single atoms of C, C21

Start (Å):
C (0.00, 4.38, 0.02); C (-0.27, 3.12, -0.04); C (-0.86, 2.01, 0.00); C (-1.24, 0.78, -0.06); C (-1.48, -0.40, 0.01); C (-1.95, -1.68, 0.03); C (-2.35, -2.83, 0.01); C (-1.14, -2.55, -0.04); C (-0.13, -1.74, 0.03); C (0.88, -1.04, -0.01); C (1.80, -0.22, -0.08); C (2.99, 0.54, 0.02); C (4.06, 1.20, 0.07); C (2.01, 1.34, -0.07); C (0.62, 1.47, -0.09); C (-1.98, 1.43, 0.03); C (-3.17, 1.43, 0.08); C (-2.93, 0.51, 0.01); C (1.04, -2.54, 0.10); C (2.08, -3.28, -0.04); C (1.96, -1.59, -0.02)

Relaxed: C21
Energy released: 5176 kJ/mol, ±2%

Relaxed positions (Å):
C (-0.13, 4.33, -0.01); C (-0.15, 3.01, -0.00); C (-1.32, 2.12, 0.03); C (-1.25, 0.74, 0.03); C (-2.33, -0.14, 0.06); C (-2.14, -1.56, 0.05); C (-2.42, -2.96, 0.06); C (-1.11, -2.40, 0.02); C (0.32, -2.29, -0.01); C (0.96, -1.05, -0.04); C (2.33, -0.85, -0.06); C (2.95, 0.48, -0.08); C (4.25, 0.76, -0.12); C (2.06, 1.58, -0.05); C (1.12, 2.35, -0.03); C (-2.67, 2.33, 0.07); C (-3.96, 1.94, 0.11); C (-3.40, 0.72, 0.09); C (1.37, -3.17, -0.03); C (2.68, -3.48, -0.04); C (2.80, -2.13, -0.06)


Tree of single atoms of Al and O, Al8O4

Start (Å):
Al -0.00 0.07 0.02
Al 0.07 1.80 0.08
Al -0.11 3.92 -0.02
Al 0.01 5.87 -0.03
Al -0.06 7.87 0.02
Al -0.06 9.88 -0.21
O -4.17 4.16 0.06
O -2.09 3.38 -0.10
O 2.09 3.42 -0.07
O 4.21 4.18 0.06
Al -2.82 7.74 -0.03
Al 2.74 7.68 -0.09

Relaxed: Al5O2 and Al3O2
Energy released: 36.6 eV, ±2%


Wheel of single atoms of Be and O, Be16O11

Start (Å):
Be (4.54, -0.02, -0.03); O (4.12, 1.50, 0.06); Be (3.22, 2.77, 0.12); O (2.22, 3.80, 0.01); Be (0.69, 4.20, -0.00); O (-0.80, 4.28, 0.07); O (-2.10, 3.75, 0.07); O (-3.23, 2.77, -0.02); O (-4.15, 1.49, -0.03); Be (-4.45, 0.08, -0.04); O (-4.04, -1.63, -0.07); O (-3.31, -2.79, 0.03); Be (-2.20, -3.81, 0.02); Be (-0.70, -4.10, -0.05); Be (0.73, -4.25, -0.01); Be (2.07, -3.78, -0.07); O (3.31, -2.76, -0.06); Be (4.11, -1.49, -0.12); O (-2.99, 0.00, -0.08); Be (-1.49, -0.04, -0.02); Be (0.02, 0.07, -0.04); Be (1.60, -0.04, 0.07); O (2.94, -0.12, -0.06); Be (-0.06, -2.95, -0.00); Be (-0.07, -1.46, 0.02); Be (-0.02, 1.44, -0.00); Be (0.03, 3.01, 0.03)

Relaxed: Be16O11
Energy released: 1204 kcal/mol, ±2%

Heated to 2200 K, 1.5 ps at each temperature: Be9O7, Be3O2 and 2 Be2O